Computed electron affinities of radicals (isolated molecules, 298.15 K, machine-learned potential, ±0.02 eV)

radical: anion, electron affinity (eV)
- CNC1CC([NH])(N)CO1: CNC1CC([NH-])(N)CO1, 1.324